## Calculated conformers of CS(=O)(=O)c1coc(C(=O)O)n1 (gas phase, atoms numbered as in the SMILES, hydrogens last, from a machine-learned potential, ±0.1 kcal/mol)

conformer: shape | relative energy (kcal/mol)
1: C1-S2-C5-C6 118°; O7-C8-C9-O10 -2°; C8-C9-O11-H17 -1°; hydrogen bond O11-H···N12 2.19 Å | 0.00
2: C1-S2-C5-C6 124°; O7-C8-C9-O10 1°; C8-C9-O11-H17 -179° | 0.22
3: C1-S2-C5-C6 -125°; O7-C8-C9-O10 176°; C8-C9-O11-H17 -180° | 0.88